## Electron affinities of radicals, computed (gas phase, 298.15 K, machine-learned potential, ±0.02 eV)

radical: anion | electron affinity (eV)
- COC(=O)[C](C)CCCc1ccccc1: COC(=O)[C-](C)CCCc1ccccc1 | 1.578
- O=C(O)[C]1OC2NCNC2S1: O=C(O)[C-]1OC2NCNC2S1 | 1.637
- [NH]CC(Br)CO: [NH-]CC(Br)CO | 2.047
- CC(=O)OC1C[C](Cc2ccccc2)C(=O)O1: CC(=O)OC1C[C-](Cc2ccccc2)C(=O)O1 | 2.134
- [O]CCC1CCC(OC(F)(F)F)C1: [O-]CCC1CCC(OC(F)(F)F)C1 | 2.156
- [CH2]C(=O)OCC=Cc1cccc(C#N)c1: [CH2-]C(=O)OCC=Cc1cccc(C#N)c1 | 2.160
- [CH2]C(=O)Oc1ncc(SC)cn1: [CH2-]C(=O)Oc1ncc(SC)cn1 | 2.368
- [CH2]C(=O)OC1CC(Cc2ccccc2)C(=O)O1: [CH2-]C(=O)OC1CC(Cc2ccccc2)C(=O)O1 | 2.372
- [CH2]C(=O)OCOC=COC(F)(F)F: [CH2-]C(=O)OCOC=COC(F)(F)F | 2.450
- NCC(Br)C[O]: NCC(Br)C[O-] | 2.633
- [O]C(=O)C1OC2NCNC2S1: O=C([O-])C1OC2NCNC2S1 | 4.208